Conformers (computed, isolated molecules, atoms numbered as in the SMILES, hydrogens last, ±0.4 kJ/mol)

C[C@@H](O)CF:

conformer,shape,relative energy (kJ/mol)
1,C1-C2-O3-H10 175°; C1-C2-C4-F5 -179°,0.00
2,C1-C2-O3-H10 67°; C1-C2-C4-F5 -62°,3.65
3,C1-C2-O3-H10 -54°; C1-C2-C4-F5 63°,8.19
4,C1-C2-O3-H10 44°; C1-C2-C4-F5 60°,8.75

N#C[C@@H]1C[C@@H](F)C[C@H]2[C@@H](CNc3ccnnc3)CO[C@@H]2C1:

conformer,shape,relative energy (kJ/mol)
1,C8-C9-C10-N11 58°; C9-C10-N11-C12 179°; C10-N11-C12-C13 -168°; hydrogen bond N11-H···O19 2.11 Å,0.00
2,C8-C9-C10-N11 177°; C9-C10-N11-C12 71°; C10-N11-C12-C13 13°,5.51
3,C8-C9-C10-N11 178°; C9-C10-N11-C12 70°; C10-N11-C12-C13 -169°,6.74
4,C8-C9-C10-N11 178°; C9-C10-N11-C12 87°; C10-N11-C12-C13 170°,7.22
5,C8-C9-C10-N11 178°; C9-C10-N11-C12 -178°; C10-N11-C12-C13 16°,7.72

N#C[C@@H]1C[C@@H](F)C[C@H]2[C@H](CNc3ccnnc3)CO[C@H]2C1:

conformer,shape,relative energy (kJ/mol)
1,C8-C9-C10-N11 -58°; C9-C10-N11-C12 -178°; C10-N11-C12-C13 167°; hydrogen bond N11-H···O19 2.08 Å,0.00
2,C8-C9-C10-N11 -180°; C9-C10-N11-C12 -85°; C10-N11-C12-C13 -171°,0.77
3,C8-C9-C10-N11 171°; C9-C10-N11-C12 82°; C10-N11-C12-C13 19°,1.22
4,C8-C9-C10-N11 177°; C9-C10-N11-C12 176°; C10-N11-C12-C13 -16°,4.43
5,C8-C9-C10-N11 -59°; C9-C10-N11-C12 -180°; C10-N11-C12-C13 -15°; hydrogen bond N11-H···O19 2.14 Å,5.14

FC(F)[C@@H]1C[C@H]1/C=C\c1ccco1:

conformer,shape,relative energy (kJ/mol)
1,F1-C2-C4-C5 33°; C5-C6-C7-C8 -149°; C7-C8-C9-C10 178°,0.00
2,F1-C2-C4-C5 -86°; C5-C6-C7-C8 -147°; C7-C8-C9-C10 -180°,0.63
3,F1-C2-C4-C5 150°; C5-C6-C7-C8 -172°; C7-C8-C9-C10 -22°,1.31
4,F1-C2-C4-C5 151°; C5-C6-C7-C8 -172°; C7-C8-C9-C10 -25°,2.31
5,F1-C2-C4-C5 33°; C5-C6-C7-C8 -128°; C7-C8-C9-C10 24°,3.67

CC[C@@H](C=O)/C=C/C(N)=O:

conformer,shape,relative energy (kJ/mol)
1,C1-C2-C3-C4 173°; C2-C3-C4-O5 1°; C2-C3-C6-C7 128°; C6-C7-C8-N9 179°; C7-C8-N9-H20 -8°,0.00
2,C1-C2-C3-C4 70°; C2-C3-C4-O5 13°; C2-C3-C6-C7 130°; C6-C7-C8-N9 180°; C7-C8-N9-H20 -9°,0.99
3,C1-C2-C3-C4 170°; C2-C3-C4-O5 116°; C2-C3-C6-C7 111°; C6-C7-C8-N9 -23°; C7-C8-N9-H20 -173°,1.99
4,C1-C2-C3-C4 65°; C2-C3-C4-O5 -127°; C2-C3-C6-C7 -10°; C6-C7-C8-N9 -179°; C7-C8-N9-H20 6°,2.92
5,C1-C2-C3-C4 -71°; C2-C3-C4-O5 -9°; C2-C3-C6-C7 121°; C6-C7-C8-N9 180°; C7-C8-N9-H20 -175°,3.75

N#Cc1ccc([C@@H](CN)CC2CCC2)cc1:

conformer,shape,relative energy (kJ/mol)
1,C5-C6-C7-C8 116°; C6-C7-C8-N9 -60°; C7-C8-N9-H22 67°; C6-C7-C10-C11 62°; C7-C10-C11-C12 -77°,0.00
2,C5-C6-C7-C8 -83°; C6-C7-C8-N9 63°; C7-C8-N9-H22 -77°; C6-C7-C10-C11 59°; C7-C10-C11-C12 64°,1.98
3,C5-C6-C7-C8 -71°; C6-C7-C8-N9 -61°; C7-C8-N9-H22 -175°; C6-C7-C10-C11 166°; C7-C10-C11-C12 -169°,2.67
4,C5-C6-C7-C8 -66°; C6-C7-C8-N9 74°; C7-C8-N9-H22 -164°; C6-C7-C10-C11 64°; C7-C10-C11-C12 179°,5.19
5,C5-C6-C7-C8 117°; C6-C7-C8-N9 75°; C7-C8-N9-H22 -165°; C6-C7-C10-C11 173°; C7-C10-C11-C12 -64°,6.27